Calculated tautomeric equilibria (isolated molecules, 298.15 K, ±1.7 to 4 kJ/mol)

tautomer A: tautomer B | ΔH (A to B) (kJ/mol) | ΔG (A to B) (kJ/mol) | B at equilibrium (%)
O=Cc1cccc(N(C=NO)c2cncc([N+](=O)[O-])n2)c1: O=Cc1cccc(N(CN=O)c2cncc([N+](=O)[O-])n2)c1 | 67 | 68 | <1
CSCN(C)c1cc(C=NO)ccc1C(F)(F)F: CSCN(C)c1cc(CN=O)ccc1C(F)(F)F | 79 | 77 | <1
CCC1C(=O)NC1C(=O)O: CCC1=C(O)NC1C(=O)O | 122 | 121 | <1
CCC1C(=O)NC1C(=O)O: CCC1C(O)=NC1C(=O)O | 65 | 67 | <1
CCC1C(=O)NC1C(=O)O: CCC1C(O)=NC1=C(O)O | 173 | 171 | <1
CCC1C(=O)NC1C(=O)O: CCC1C(=O)NC1=C(O)O | 121 | 120 | <1
CC(=O)OOC(=O)CBr: C=C(O)OOC(=O)CBr | 98 | 102 | <1
CSC=NOC(=O)CCC(C)=O: CSC=NOC(=O)CC=C(C)O | 38 | 42 | <1
CSC=NOC(=O)CCC(C)=O: C=C(O)CC=C(O)ON=CSC | 145 | 146 | <1
CSC=NOC(=O)CCC(C)=O: CSC=NOC(O)=CCC(C)=O | 99 | 98 | <1
CSC=NOC(=O)CCC(C)=O: CSC=NOC(O)=CC=C(C)O | 127 | 129 | <1
CC(=O)OCC=Cc1cccc(N(C)C)c1: C=C(O)OCC=Cc1cccc(N(C)C)c1 | 109 | 111 | <1
CN(CS(C)(=O)=O)C(=O)CS: CN(CS(C)(=O)=O)C(O)C=S | 120 | 121 | <1
CN(CS(C)(=O)=O)C(=O)CS: CN(CS(C)(=O)=O)C(O)=CS | 72 | 75 | <1
Cc1ccc(C(=O)CS(C)(=O)=O)cc1: C=C1C=CC(C(O)=CS(C)(=O)=O)C=C1 | 142 | 147 | <1
Cc1ccc(C(=O)CS(C)(=O)=O)cc1: C=C1C=CC(C(=O)CS(C)(=O)=O)C=C1 | 126 | 130 | <1
Cc1ccc(C(=O)CS(C)(=O)=O)cc1: Cc1ccc(C(O)=CS(C)(=O)=O)cc1 | 17 | 19 | <1
Cc1ccc(C(=O)CS(C)(=O)=O)cc1: C=c1ccc(=C(O)CS(C)(=O)=O)cc1 | 107 | 112 | <1